## Vibrations of CNCOC(=O)[C@@]1(N)[C@@H](Cc2cccc(CN)n2)SC[C@H]1Cl, C14H21ClN4O2S, calculated (isolated molecules, harmonic)

Frequencies (harmonic, cm-1): 14, 22, 29, 36, 49, 62, 64, 96, 103, 118, 144, 150, 170, 178, 190, 202, 216, 237, 240, 272, 293, 321, 328, 358, 367, 392, 418, 420, 438, 460, 488, 535, 560, 586, 602, 612, 657, 717, 744, 752, 754, 760, 789, 808, 811, 841, 862, 871, 910, 930, 940, 956, 975, 978, 1002, 1006, 1012, 1036, 1038, 1058, 1082, 1085, 1112, 1123, 1160, 1163, 1167, 1188, 1192, 1204, 1221, 1234, 1247, 1254, 1262, 1274, 1280, 1289, 1297, 1311, 1329, 1344, 1346, 1368, 1392, 1423, 1438, 1462, 1467, 1476, 1494, 1497, 1501, 1503, 1514, 1515, 1540, 1626, 1644, 1647, 1671, 1767, 2971, 3021, 3036, 3079, 3087, 3092, 3094, 3098, 3104, 3110, 3132, 3160, 3166, 3187, 3199, 3209, 3484, 3503, 3559, 3574, 3592
Zero-point energy: 222.4 kcal/mol
Entropy at 298.15 K (vibrations below 60 cm^-1 counted as 60): 670.2 J/(mol K)
Rotational constants (GHz): 0.454, 0.130, 0.122